A relaxed molecule: calculated positions (Å); atoms in no particular order

atom x y z
H1 0.37 -1.54 -1.21
H2 1.71 0.32 -1.32
H3 -1.34 -0.09 0.86
H4 0.51 3.12 -1.30
O5 -2.63 -2.08 -0.29
O6 -1.17 -3.49 -1.22
O7 0.45 -1.50 2.95
C8 0.57 2.10 -1.70
H9 -2.37 0.28 -1.32
C10 -0.28 -1.49 -0.34
C11 -0.83 1.57 -1.89
C12 0.57 0.80 0.44
H13 0.24 -1.98 0.49
C14 1.39 1.22 -0.78
H15 -1.99 -3.99 -1.31
H16 1.06 2.20 -2.68
O17 0.21 0.68 3.41
H18 -0.30 0.28 4.13
C19 -0.65 -0.04 0.02
H20 -1.42 2.01 -2.69
C21 -1.50 -2.34 -0.60
H22 0.16 1.71 0.89
H23 1.98 -0.73 1.06
H24 2.21 0.84 1.82
H25 2.29 1.74 -0.46
C26 0.68 -0.35 2.67
C27 1.46 0.12 1.48
C28 -1.36 0.62 -1.13

SMILES: O=C(O)C[C@H]1CCC=C[C@H]1CC(=O)O